Vibrations, computed (gas phase, harmonic)

CCO[C@H]1[C@@H]2CCC[C@@H]2OCC1(OC)OC, C12H22O4:

Harmonic vibrations (cm^-1): 55, 64, 74, 94, 103, 120, 148, 154, 177, 199, 205, 227, 264, 278, 301, 334, 348, 352, 373, 391, 438, 495, 508, 598, 605, 637, 700, 715, 798, 801, 822, 841, 899, 902, 917, 950, 965, 996, 1007, 1021, 1045, 1075, 1082, 1100, 1104, 1125, 1145, 1147, 1158, 1175, 1178, 1182, 1191, 1209, 1211, 1220, 1229, 1256, 1285, 1291, 1302, 1308, 1327, 1328, 1344, 1353, 1366, 1374, 1394, 1403, 1404, 1419, 1426, 1465, 1474, 1484, 1496, 1499, 1500, 1501, 1505, 1509, 1516, 1519, 1525, 1528, 3014, 3014, 3022, 3028, 3032, 3035, 3041, 3042, 3046, 3067, 3072, 3092, 3101, 3101, 3115, 3118, 3123, 3129, 3131, 3138, 3141, 3145
Zero-point energy: 212.0 kcal/mol
Entropy at 298.15 K (vibrations below 60 cm^-1 counted as 60): 537.6 J/(mol K)
Rotational constants (GHz): 0.678, 0.500, 0.360

CCO[C@H]1[C@H]2CCN[C@H]21, C7H13NO:

Harmonic vibrations (cm^-1): 60, 89, 118, 185, 224, 255, 271, 387, 530, 550, 681, 727, 772, 807, 823, 848, 859, 906, 925, 983, 1020, 1040, 1055, 1094, 1102, 1126, 1140, 1161, 1190, 1192, 1221, 1244, 1257, 1303, 1316, 1331, 1358, 1380, 1401, 1421, 1447, 1464, 1492, 1498, 1509, 1528, 1534, 2994, 3031, 3048, 3048, 3058, 3083, 3098, 3104, 3128, 3133, 3177, 3188, 3533
Zero-point energy: 123.6 kcal/mol
Entropy at 298.15 K (vibrations below 60 cm^-1 counted as 60): 389.4 J/(mol K)
Rotational constants (GHz): 2.921, 1.171, 1.095

CCO[C@H]1[C@@H]2CCN[C@@H]21, C7H13NO:

Harmonic vibrations (cm^-1): 68, 95, 117, 217, 247, 270, 315, 335, 380, 528, 642, 656, 822, 829, 854, 874, 888, 921, 954, 974, 993, 1044, 1061, 1084, 1094, 1130, 1154, 1168, 1190, 1195, 1213, 1214, 1237, 1301, 1304, 1308, 1339, 1363, 1399, 1426, 1438, 1474, 1492, 1499, 1509, 1533, 1538, 2993, 3005, 3029, 3050, 3057, 3088, 3096, 3105, 3130, 3136, 3188, 3196, 3531
Zero-point energy: 123.4 kcal/mol
Entropy at 298.15 K (vibrations below 60 cm^-1 counted as 60): 388.4 J/(mol K)
Rotational constants (GHz): 4.707, 0.839, 0.780